# Isomers, computed (isolated molecules, 298.15 K)

## C4H7FO3S2 (±0.02 eV)

{"isomer": "CS(=O)(=O)CSC(=O)CF", "enthalpy_above_the_lowest_of_these_ev": 0.000}
{"isomer": "CS(=O)(=O)COC(=S)CF", "enthalpy_above_the_lowest_of_these_ev": 0.782}

## C10H12N2O2 (±0.01 eV)

{"isomer": "N#Cc1ccc(C[C@@H](O)[C@@H](N)O)cc1", "enthalpy_above_the_lowest_of_these_ev": 0.000}
{"isomer": "N#Cc1ccc(C[C@@H](O)[C@H](N)O)cc1", "enthalpy_above_the_lowest_of_these_ev": 0.003}

## C6H11NO4 (±0.009 eV)

{"isomer": "COCC/C(=N/O)OC(C)=O", "enthalpy_above_the_lowest_of_these_ev": 0.000}
{"isomer": "COCC/C(=N\\O)OC(C)=O", "enthalpy_above_the_lowest_of_these_ev": 0.093}

## C6H8BrClO (±0.018 eV)

{"isomer": "O=C1[C@@H](CCl)CC[C@H]1Br", "enthalpy_above_the_lowest_of_these_ev": 0.000}
{"isomer": "C=CO[C@@H](Br)/C=C/CCl", "enthalpy_above_the_lowest_of_these_ev": 1.612}
{"isomer": "C=C(CCl)CO/C=C\\Br", "enthalpy_above_the_lowest_of_these_ev": 1.764}
{"isomer": "C=C[C@@H](CCl)O/C=C\\Br", "enthalpy_above_the_lowest_of_these_ev": 1.783}